Molecules relaxed and distorted: computed positions (pm); atoms in the order of the SMILES, hydrogens last

Nc1ccc([C@@H]2C=C[C@@H](CCO)C=C2)cc1

134 zJ higher:
{"atoms": ["N", "C", "C", "C", "C", "C", "C", "C", "C", "C", "C", "O", "C", "C", "C", "C", "H", "H", "H", "H", "H", "H", "H", "H", "H", "H", "H", "H", "H", "H", "H", "H", "H"],
 "positions": [[-300.1, -459.2, -123.2], [-241.3, -333.8, -99.0], [-304.0, -220.4, -149.7], [-235.8, -95.6, -129.0], [-118.2, -84.3, -56.2], [-47.9, 46.3, -41.9], [84.1, 48.6, -109.4], [202.9, 73.9, -43.7], [212.0, 108.3, 105.4], [284.7, 239.1, 122.0], [215.9, 362.6, 64.1], [101.2, 403.2, 128.6], [79.1, 107.8, 169.9], [-38.5, 78.8, 106.9], [-59.4, -206.9, -13.3], [-121.3, -325.7, -29.7], [-281.6, -525.8, -55.8], [-398.0, -454.6, -142.1], [-390.3, -223.1, -203.6], [-281.1, -3.6, -166.3], [-108.5, 121.9, -90.9], [86.5, 27.1, -210.5], [296.4, 74.8, -95.5], [278.6, 31.0, 149.8], [387.0, 230.8, 77.7], [300.1, 262.2, 225.7], [281.0, 449.1, 65.5], [194.5, 342.3, -46.4], [32.6, 326.4, 126.7], [73.0, 126.0, 270.7], [-130.0, 77.4, 160.4], [32.2, -195.9, 38.3], [-78.3, -418.5, 11.8]]}

Relaxed:
{"atoms": ["N", "C", "C", "C", "C", "C", "C", "C", "C", "C", "C", "O", "C", "C", "C", "C", "H", "H", "H", "H", "H", "H", "H", "H", "H", "H", "H", "H", "H", "H", "H", "H", "H"],
 "positions": [[-302.0, -459.0, -124.1], [-243.0, -334.5, -99.9], [-299.7, -217.7, -150.6], [-237.1, -95.1, -131.3], [-117.0, -85.4, -61.8], [-48.0, 48.0, -40.9], [86.6, 49.8, -107.9], [201.2, 74.6, -44.6], [211.8, 108.1, 101.1], [285.2, 242.2, 122.1], [216.4, 362.7, 60.2], [98.7, 401.9, 129.3], [77.7, 105.2, 168.5], [-37.3, 80.1, 105.6], [-60.8, -202.7, -11.4], [-122.3, -325.5, -30.0], [-279.0, -529.2, -55.8], [-401.3, -455.0, -139.9], [-392.8, -222.9, -205.5], [-282.8, -5.5, -171.4], [-111.5, 123.6, -88.6], [87.5, 26.5, -213.7], [294.1, 72.5, -100.6], [274.6, 32.1, 149.1], [385.1, 233.3, 78.3], [298.1, 260.2, 229.0], [283.0, 448.8, 64.8], [194.5, 343.2, -45.2], [37.5, 328.0, 126.4], [76.5, 125.8, 274.9], [-130.0, 79.2, 161.6], [32.8, -197.6, 43.0], [-76.7, -415.5, 9.3]]}

C=CCC/C(=N/O)C(F)F

Relaxed:
{"atoms": ["C", "C", "C", "C", "C", "N", "O", "C", "F", "F", "H", "H", "H", "H", "H", "H", "H", "H", "H"],
 "positions": [[-7.7, -27.2, -253.2], [45.6, 68.9, -178.1], [140.4, 44.7, -64.8], [83.3, 92.1, 69.8], [-37.6, 14.3, 111.4], [-150.0, 74.9, 114.7], [-254.8, -10.6, 151.5], [-24.4, -131.8, 146.2], [-39.2, -208.1, 34.7], [100.5, -155.5, 194.1], [-76.5, -4.4, -333.3], [15.8, -131.4, -235.7], [18.4, 172.3, -196.8], [233.3, 99.5, -82.2], [166.0, -61.2, -59.7], [54.1, 196.9, 63.2], [159.8, 82.8, 146.8], [-330.3, 48.7, 151.0], [-96.7, -164.7, 220.1]]}

23 zJ higher:
{"atoms": ["C", "C", "C", "C", "C", "N", "O", "C", "F", "F", "H", "H", "H", "H", "H", "H", "H", "H", "H"],
 "positions": [[-7.7, -27.2, -253.2], [45.6, 68.9, -178.1], [140.4, 44.7, -64.8], [83.3, 92.1, 69.8], [-37.6, 14.3, 111.4], [-150.0, 74.9, 114.7], [-254.8, -10.6, 151.5], [-24.4, -131.8, 146.2], [-39.2, -208.1, 34.7], [100.5, -155.5, 194.1], [-76.5, -4.4, -333.3], [15.8, -131.4, -235.7], [18.4, 172.3, -196.8], [233.3, 99.5, -82.2], [166.0, -61.2, -59.7], [54.1, 196.9, 63.2], [153.7, 83.5, 140.7], [-330.3, 48.7, 151.0], [-96.7, -164.7, 220.1]]}

C=C(C)CC(=O)OC(=O)Cc1ccccc1

374 zJ higher:
{"atoms": ["C", "C", "C", "C", "C", "O", "O", "C", "O", "C", "C", "C", "C", "C", "C", "C", "H", "H", "H", "H", "H", "H", "H", "H", "H", "H", "H", "H", "H", "H"],
 "positions": [[-46.5, -64.8, -185.7], [-142.7, -84.4, -96.5], [-145.2, -216.7, -11.2], [-268.4, -10.9, -87.8], [-291.7, 54.3, 40.2], [-386.9, 46.6, 104.3], [-170.0, 110.9, 105.8], [-93.2, 198.4, 31.7], [-131.5, 247.7, -71.3], [42.0, 226.1, 103.1], [131.8, 94.4, 75.4], [128.0, -23.2, 152.6], [208.6, -122.8, 121.7], [291.5, -115.5, 13.2], [303.1, 9.8, -59.1], [214.4, 111.5, -36.3], [43.9, -119.0, -190.2], [-47.6, 23.7, -245.9], [-144.4, -180.8, 96.4], [-223.5, -276.2, -30.0], [-51.1, -265.2, -19.6], [-262.8, 76.9, -165.6], [-358.3, -59.6, -116.8], [22.8, 225.3, 210.0], [76.4, 310.9, 71.4], [51.7, -19.1, 237.9], [207.1, -208.5, 170.0], [361.6, -197.0, -10.7], [374.2, 6.9, -151.7], [229.9, 205.0, -96.2]]}

Relaxed:
{"atoms": ["C", "C", "C", "C", "C", "O", "O", "C", "O", "C", "C", "C", "C", "C", "C", "C", "H", "H", "H", "H", "H", "H", "H", "H", "H", "H", "H", "H", "H", "H"],
 "positions": [[-42.3, -60.7, -183.0], [-141.9, -91.0, -99.9], [-138.2, -209.6, -8.4], [-265.7, -5.5, -92.0], [-284.8, 54.4, 45.2], [-384.3, 50.2, 110.4], [-170.0, 109.2, 104.5], [-91.8, 196.7, 35.0], [-125.7, 249.8, -67.0], [39.6, 217.3, 105.8], [133.2, 102.7, 75.4], [127.9, -14.9, 149.9], [210.9, -121.8, 118.4], [300.1, -112.1, 12.2], [306.2, 5.3, -62.1], [222.9, 112.1, -30.7], [46.9, -121.7, -187.6], [-46.9, 26.6, -246.9], [-144.0, -178.1, 96.2], [-223.5, -275.2, -26.7], [-46.4, -266.5, -21.6], [-260.6, 75.9, -163.9], [-355.5, -64.1, -111.0], [20.8, 223.6, 212.9], [81.2, 311.3, 70.6], [58.1, -22.7, 232.4], [206.1, -212.6, 177.0], [364.8, -195.2, -12.0], [375.7, 13.8, -144.5], [227.1, 203.1, -89.1]]}

CC(C)(C)CSCB(O)O

Relaxed:
{"atoms": ["C", "C", "C", "C", "C", "S", "C", "B", "O", "O", "H", "H", "H", "H", "H", "H", "H", "H", "H", "H", "H", "H", "H", "H", "H"],
 "positions": [[-90.7, -181.0, 207.0], [-25.0, -138.1, 75.8], [-132.0, -122.1, -31.6], [75.8, -244.1, 32.4], [47.0, -5.4, 102.5], [127.0, 73.2, -39.7], [-0.7, 186.0, -100.0], [64.9, 306.9, -178.4], [-11.5, 373.6, -269.0], [192.5, 348.5, -155.9], [-140.6, -277.2, 195.0], [-16.6, -191.1, 286.5], [-165.3, -108.1, 239.1], [-203.9, -44.5, -4.6], [-87.1, -95.7, -127.4], [-186.6, -215.6, -44.6], [25.6, -339.2, 14.3], [151.1, -259.8, 109.8], [126.5, -214.2, -59.2], [-21.9, 67.6, 145.4], [126.6, -22.2, 175.4], [-53.0, 227.6, -13.3], [-74.5, 134.4, -161.0], [36.2, 447.2, -307.9], [236.6, 293.1, -90.6]]}

524 zJ higher:
{"atoms": ["C", "C", "C", "C", "C", "S", "C", "B", "O", "O", "H", "H", "H", "H", "H", "H", "H", "H", "H", "H", "H", "H", "H", "H", "H"],
 "positions": [[-100.7, -173.2, 206.8], [-24.9, -124.9, 75.1], [-119.9, -117.4, -32.8], [75.2, -240.3, 38.6], [47.8, -7.1, 111.2], [120.8, 73.6, -29.6], [1.4, 189.8, -109.3], [63.7, 310.6, -181.9], [-11.8, 364.3, -264.9], [193.6, 338.1, -150.4], [-125.9, -287.0, 187.4], [-16.9, -181.9, 282.5], [-177.5, -106.9, 233.6], [-198.0, -42.7, 2.8], [-73.9, -100.2, -115.0], [-182.9, -211.8, -57.9], [19.1, -349.6, -7.4], [148.5, -265.0, 107.4], [120.2, -214.7, -47.8], [-18.5, 64.1, 160.3], [124.6, -14.8, 184.4], [-56.0, 225.3, -10.0], [-78.8, 131.8, -160.0], [27.2, 445.0, -300.5], [230.5, 292.7, -75.8]]}

NCC1=CCC[C@H]1C(=O)O

833 zJ higher:
{"atoms": ["N", "C", "C", "C", "C", "C", "C", "C", "O", "O", "H", "H", "H", "H", "H", "H", "H", "H", "H", "H", "H"],
 "positions": [[-195.0, 184.2, -27.9], [-38.7, 163.8, -82.9], [4.9, 15.6, -62.2], [110.8, -35.8, -139.2], [150.6, -178.6, -71.2], [57.9, -190.8, 45.0], [-11.6, -59.9, 54.5], [-1.7, 17.9, 183.9], [92.9, -22.1, 265.3], [-53.7, 137.9, 216.8], [-212.0, 264.1, -40.9], [-228.7, 117.3, -87.7], [15.4, 233.4, -17.3], [-31.7, 179.8, -197.2], [145.5, 2.3, -232.2], [149.7, -243.6, -149.2], [258.8, -150.4, -20.0], [101.3, -223.1, 135.4], [-15.0, -254.4, 16.4], [-136.4, -70.6, 71.1], [-124.6, 123.8, 157.7]]}

Relaxed:
{"atoms": ["N", "C", "C", "C", "C", "C", "C", "C", "O", "O", "H", "H", "H", "H", "H", "H", "H", "H", "H", "H", "H"],
 "positions": [[-181.0, 172.7, -29.5], [-44.6, 161.9, -83.4], [10.9, 24.8, -59.6], [102.6, -37.0, -134.3], [148.2, -167.0, -74.9], [49.0, -190.6, 40.7], [-25.0, -57.7, 62.8], [15.0, 15.1, 190.8], [105.3, -18.5, 262.3], [-59.6, 123.2, 218.4], [-216.2, 266.7, -41.7], [-243.7, 111.1, -79.7], [15.9, 235.1, -29.3], [-37.8, 186.0, -189.8], [143.8, 4.3, -225.5], [147.2, -248.5, -147.3], [250.9, -157.9, -38.9], [98.7, -221.9, 132.2], [-22.8, -267.4, 12.9], [-133.1, -72.4, 68.5], [-123.8, 138.1, 145.6]]}

NCC=C=COc1ccccc1

40 zJ higher:
{"atoms": ["N", "C", "C", "C", "C", "O", "C", "C", "C", "C", "C", "C", "H", "H", "H", "H", "H", "H", "H", "H", "H", "H", "H"],
 "positions": [[163.0, -80.4, -197.1], [78.5, -197.4, -159.6], [-69.3, -155.1, -151.9], [-133.4, -159.3, -37.7], [-186.6, -160.7, 81.9], [-177.1, -57.6, 173.4], [-85.8, 40.8, 140.0], [50.1, 17.0, 155.9], [140.8, 117.7, 125.3], [95.5, 241.0, 79.0], [-40.9, 263.5, 64.0], [-132.4, 163.1, 94.3], [139.1, -40.8, -287.1], [148.4, -7.3, -128.5], [87.1, -267.2, -246.7], [110.0, -240.3, -74.6], [-119.0, -115.7, -240.1], [-245.9, -242.1, 120.6], [83.1, -79.5, 191.9], [246.6, 100.0, 137.8], [166.3, 319.3, 55.5], [-76.3, 359.2, 28.5], [-238.7, 178.1, 82.7]]}

Relaxed:
{"atoms": ["N", "C", "C", "C", "C", "O", "C", "C", "C", "C", "C", "C", "H", "H", "H", "H", "H", "H", "H", "H", "H", "H", "H"],
 "positions": [[163.0, -80.4, -197.1], [75.8, -193.8, -166.9], [-69.3, -155.1, -151.9], [-133.4, -159.3, -37.7], [-186.6, -160.7, 81.9], [-177.1, -57.6, 173.4], [-85.8, 40.8, 140.0], [50.1, 17.0, 155.9], [140.8, 117.7, 125.3], [95.5, 241.0, 79.0], [-40.9, 263.5, 64.0], [-132.4, 163.1, 94.3], [139.1, -40.8, -287.1], [148.4, -7.3, -128.5], [87.1, -267.2, -246.7], [110.0, -240.3, -74.6], [-119.0, -115.7, -240.1], [-245.9, -242.1, 120.6], [83.1, -79.5, 191.9], [246.6, 100.0, 137.8], [166.3, 319.3, 55.5], [-76.3, 359.2, 28.5], [-238.7, 178.1, 82.7]]}